Conformers, computed (isolated molecules, atoms numbered as in the SMILES, hydrogens last, from a machine-learned potential, ±0.1 kcal/mol):

C(#C[C@H]1CCNC1)c1ccccn1

conformer	shape	ΔE (kcal/mol)
1	differs in other angles	0.00
2	differs in other angles	0.69
3	differs in other angles	0.84
4	differs in other angles	1.80

c1cc2nc3c(cc2s1)CCCCC3

conformer	shape	ΔE (kcal/mol)
1	differs in other angles	0.00
2	differs in other angles	3.61

O=C(Oc1ccccn1)[C@H]1NCC[C@H]2c3scnc3[C@H]21

conformer	shape	ΔE (kcal/mol)
1	O1-C2-O3-C4 -9°; C2-O3-C4-C5 -65°; O1-C2-C10-N11 -10°; hydrogen bond N11-H···O1 2.15 Å	0.00
2	O1-C2-O3-C4 -3°; C2-O3-C4-C5 -69°; O1-C2-C10-N11 -20°	0.69
3	O1-C2-O3-C4 -7°; C2-O3-C4-C5 -79°; O1-C2-C10-N11 21°	1.45
4	O1-C2-O3-C4 6°; C2-O3-C4-C5 66°; O1-C2-C10-N11 -165°	2.82

O=C(Oc1ccccn1)[C@H]1NCC[C@H]2c3scnc3[C@@H]21

conformer	shape	ΔE (kcal/mol)
1	O1-C2-O3-C4 -8°; C2-O3-C4-C5 -98°; O1-C2-C10-N11 -28°; C2 on C10 equatorial; C15 on C14 equatorial; C19 on C20 equatorial	0.00
2	O1-C2-O3-C4 5°; C2-O3-C4-C5 -114°; O1-C2-C10-N11 -10°	2.72
3	O1-C2-O3-C4 8°; C2-O3-C4-C5 -109°; O1-C2-C10-N11 -1°	2.73
4	O1-C2-O3-C4 -11°; C2-O3-C4-C5 115°; O1-C2-C10-N11 5°	2.80

O=C(Oc1ccccn1)[C@H]1NCC[C@@H]2c3scnc3[C@H]12

conformer	shape	ΔE (kcal/mol)
1	O1-C2-O3-C4 9°; C2-O3-C4-C5 -103°; O1-C2-C10-N11 -155°	0.00
2	O1-C2-O3-C4 -5°; C2-O3-C4-C5 -106°; O1-C2-C10-N11 -34°	0.60
3	O1-C2-O3-C4 -14°; C2-O3-C4-C5 112°; O1-C2-C10-N11 -25°	0.77
4	O1-C2-O3-C4 -7°; C2-O3-C4-C5 105°; O1-C2-C10-N11 18°	0.94
5	O1-C2-O3-C4 12°; C2-O3-C4-C5 -108°; O1-C2-C10-N11 -118°	1.03

O=C(Oc1ccccn1)[C@H]1NCC[C@@H]2c3scnc3[C@@H]12

conformer	shape	ΔE (kcal/mol)
1	O1-C2-O3-C4 -2°; C2-O3-C4-C5 -103°; O1-C2-C10-N11 -24°; hydrogen bond N11-H···O1 2.24 Å	0.00
2	O1-C2-O3-C4 -19°; C2-O3-C4-C5 123°; O1-C2-C10-N11 -12°; hydrogen bond N11-H···O1 2.19 Å	0.87
3	O1-C2-O3-C4 12°; C2-O3-C4-C5 -104°; O1-C2-C10-N11 -179°; C2 on C10 axial; C15 on C14 equatorial; C19 on C20 equatorial	1.92
4	O1-C2-O3-C4 -3°; C2-O3-C4-C5 -96°; O1-C2-C10-N11 -30°	2.46